Conformers (computed, gas phase, atoms numbered as in the SMILES, hydrogens last, machine-learned potential, ±0.4 kJ/mol)

**CC(=O)N[C@H]1C[C@@H](C#N)CCC1=O**

| conformer | shape | relative energy (kJ/mol) |
| --- | --- | --- |
| 1 | C1-C2-N4-C5 174°; C2-N4-C5-C6 79° | 0.00 |
| 2 | C1-C2-N4-C5 173°; C2-N4-C5-C6 79° | 13.75 |
| 3 | C1-C2-N4-C5 -168°; C2-N4-C5-C6 -74° | 17.31 |
| 4 | C1-C2-N4-C5 -178°; C2-N4-C5-C6 -159° | 19.96 |
| 5 | C1-C2-N4-C5 -8°; C2-N4-C5-C6 83° | 25.12 |

**C=C[C@H]1CCc2nnc(S)cc2[C@H](OCC)CN1**

| conformer | shape | relative energy (kJ/mol) |
| --- | --- | --- |
| 1 | C1-C2-C3-C4 113°; N8-C9-S10-H27 1°; C12-C13-O14-C15 148°; C13-O14-C15-C16 -83° | 0.00 |
| 2 | C1-C2-C3-C4 118°; N8-C9-S10-H27 1°; C12-C13-O14-C15 65°; C13-O14-C15-C16 176° | 2.46 |
| 3 | C1-C2-C3-C4 -139°; N8-C9-S10-H27 -180°; C12-C13-O14-C15 79°; C13-O14-C15-C16 83° | 4.95 |
| 4 | C1-C2-C3-C4 2°; N8-C9-S10-H27 0°; C12-C13-O14-C15 65°; C13-O14-C15-C16 177° | 5.60 |
| 5 | C1-C2-C3-C4 -125°; N8-C9-S10-H27 0°; C12-C13-O14-C15 156°; C13-O14-C15-C16 180° | 9.02 |

**C=C[C@H]1CCc2nnc(S)cc2[C@@H](OCC)CN1**

| conformer | shape | relative energy (kJ/mol) |
| --- | --- | --- |
| 1 | C1-C2-C3-C4 117°; N8-C9-S10-H27 1°; C12-C13-O14-C15 -79°; C13-O14-C15-C16 -82° | 0.00 |
| 2 | C1-C2-C3-C4 7°; N8-C9-S10-H27 1°; C12-C13-O14-C15 -62°; C13-O14-C15-C16 -177° | 0.58 |
| 3 | C1-C2-C3-C4 -7°; N8-C9-S10-H27 0°; C12-C13-O14-C15 -79°; C13-O14-C15-C16 -84° | 1.35 |
| 4 | C1-C2-C3-C4 -127°; N8-C9-S10-H27 0°; C12-C13-O14-C15 -78°; C13-O14-C15-C16 84° | 3.18 |
| 5 | C1-C2-C3-C4 107°; N8-C9-S10-H27 0°; C12-C13-O14-C15 -127°; C13-O14-C15-C16 78° | 10.23 |

**CC#C/C=C\N(C)CCC**

| conformer | shape | relative energy (kJ/mol) |
| --- | --- | --- |
| 1 | C4-C5-N6-C7 161°; C5-N6-C8-C9 76°; N6-C8-C9-C10 -176° | 0.00 |
| 2 | C4-C5-N6-C7 4°; C5-N6-C8-C9 -94°; N6-C8-C9-C10 60° | 2.97 |
| 3 | C4-C5-N6-C7 4°; C5-N6-C8-C9 -94°; N6-C8-C9-C10 60° | 2.98 |
| 4 | C4-C5-N6-C7 -9°; C5-N6-C8-C9 80°; N6-C8-C9-C10 -179° | 4.10 |
| 5 | C4-C5-N6-C7 -167°; C5-N6-C8-C9 90°; N6-C8-C9-C10 62° | 5.98 |

**C[P@](c1ccc(O)c(C(=O)O)c1)[C@@H](F)C(=O)O**

| conformer | shape | relative energy (kJ/mol) |
| --- | --- | --- |
| 1 | C1-P2-C3-C4 -46°; C5-C6-O7-H23 -180°; C6-C8-C9-O10 0°; C8-C9-O11-H24 -180°; C1-P2-C13-F14 39°; hydrogen bond O7-H···O10 1.75 Å | 0.00 |
| 2 | C1-P2-C3-C4 149°; C5-C6-O7-H23 180°; C6-C8-C9-O10 0°; C8-C9-O11-H24 -179°; C1-P2-C13-F14 42°; hydrogen bond O7-H···O10 1.75 Å | 1.28 |
| 3 | C1-P2-C3-C4 174°; C5-C6-O7-H23 -179°; C6-C8-C9-O10 0°; C8-C9-O11-H24 180°; C1-P2-C13-F14 -69°; hydrogen bond O7-H···O10 1.75 Å | 4.13 |
| 4 | C1-P2-C3-C4 -41°; C5-C6-O7-H23 -180°; C6-C8-C9-O10 0°; C8-C9-O11-H24 180°; C1-P2-C13-F14 169°; hydrogen bond O7-H···O10 1.75 Å | 5.86 |
| 5 | C1-P2-C3-C4 141°; C5-C6-O7-H23 180°; C6-C8-C9-O10 0°; C8-C9-O11-H24 180°; C1-P2-C13-F14 170°; hydrogen bond O7-H···O10 1.75 Å | 6.43 |

**C=CCN/C=C/c1ccc(OC)cc1**

| conformer | shape | relative energy (kJ/mol) |
| --- | --- | --- |
| 1 | C1-C2-C3-N4 119°; C2-C3-N4-C5 -178°; C3-N4-C5-C6 -14°; C5-C6-C7-C8 -19°; C9-C10-O11-C12 1° | 0.00 |
| 2 | C1-C2-C3-N4 13°; C2-C3-N4-C5 179°; C3-N4-C5-C6 12°; C5-C6-C7-C8 161°; C9-C10-O11-C12 0° | 0.36 |
| 3 | C1-C2-C3-N4 -1°; C2-C3-N4-C5 -74°; C3-N4-C5-C6 -5°; C5-C6-C7-C8 -156°; C9-C10-O11-C12 0° | 0.59 |
| 4 | C1-C2-C3-N4 0°; C2-C3-N4-C5 -74°; C3-N4-C5-C6 -5°; C5-C6-C7-C8 -154°; C9-C10-O11-C12 -180° | 0.95 |
| 5 | C1-C2-C3-N4 -126°; C2-C3-N4-C5 -73°; C3-N4-C5-C6 -12°; C5-C6-C7-C8 -159°; C9-C10-O11-C12 0° | 1.18 |